Computed conformers (gas phase, atoms numbered as in the SMILES, hydrogens last, from a machine-learned potential, ±0.4 kJ/mol)

**C[C@H]1CN[C@@H](/C=N/O)C[C@H]1/N=C/[C@@H]1CC[C@H]2[C@H](COC[C@@H]2NO)C1**

conformer,shape,ΔE (kJ/mol)
1,N4-C5-C6-N7 -120°; C6-N7-O8-H34 180°; C9-C10-N11-C12 -115°; N11-C12-C13-C14 121°; C20-C21-N22-O23 -78°,0.0
2,N4-C5-C6-N7 -144°; C6-N7-O8-H34 -176°; C9-C10-N11-C12 -96°; N11-C12-C13-C14 -99°; C20-C21-N22-O23 -76°,1.6
3,N4-C5-C6-N7 -127°; C6-N7-O8-H34 -179°; C9-C10-N11-C12 -121°; N11-C12-C13-C14 121°; C20-C21-N22-O23 160°,4.0
4,N4-C5-C6-N7 -121°; C6-N7-O8-H34 179°; C9-C10-N11-C12 -120°; N11-C12-C13-C14 116°; C20-C21-N22-O23 149°,6.2
5,N4-C5-C6-N7 -127°; C6-N7-O8-H34 -179°; C9-C10-N11-C12 -119°; N11-C12-C13-C14 6°; C20-C21-N22-O23 -82°,8.7

**C[C@H]1CN[C@@H](/C=N/O)C[C@H]1/N=C/[C@@H]1CC[C@@H]2[C@H](COC[C@@H]2NO)C1**

conformer,shape,ΔE (kJ/mol)
1,N4-C5-C6-N7 17°; C6-N7-O8-H34 178°; C9-C10-N11-C12 -130°; N11-C12-C13-C14 113°; C20-C21-N22-O23 65°; C1 on C2 axial; C6 on C5 equatorial; N11 on C10 equatorial; C12 on C13 equatorial; C21 on C16 equatorial; C18 on C17 equatorial; C15 on C16 equatorial; C24 on C17 equatorial; N22 on C21 axial,0.0
2,N4-C5-C6-N7 -125°; C6-N7-O8-H34 -179°; C9-C10-N11-C12 -120°; N11-C12-C13-C14 119°; C20-C21-N22-O23 65°; C1 on C2 axial; C6 on C5 equatorial; N11 on C10 equatorial; C12 on C13 equatorial; C21 on C16 equatorial; C18 on C17 equatorial; C15 on C16 equatorial; C24 on C17 equatorial; N22 on C21 axial,0.2
3,N4-C5-C6-N7 -130°; C6-N7-O8-H34 -179°; C9-C10-N11-C12 -2°; N11-C12-C13-C14 -121°; C20-C21-N22-O23 64°; C1 on C2 axial; C6 on C5 equatorial; N11 on C10 equatorial; C12 on C13 equatorial; C21 on C16 equatorial; C18 on C17 equatorial; C15 on C16 equatorial; C24 on C17 equatorial; N22 on C21 axial,8.5
4,N4-C5-C6-N7 -128°; C6-N7-O8-H34 -179°; C9-C10-N11-C12 -118°; N11-C12-C13-C14 -119°; C20-C21-N22-O23 -80°; C1 on C2 axial; C6 on C5 equatorial; N11 on C10 equatorial; C12 on C13 equatorial; C21 on C16 equatorial; C18 on C17 equatorial; C15 on C16 equatorial; C24 on C17 equatorial; N22 on C21 axial,13.2
5,N4-C5-C6-N7 -120°; C6-N7-O8-H34 180°; C9-C10-N11-C12 -119°; N11-C12-C13-C14 4°; C20-C21-N22-O23 -73°,17.7